## Calculated conformers (gas phase, atoms numbered as in the SMILES, hydrogens last, from a machine-learned potential, ±0.4 kJ/mol)

### C#C[C@H]1CC[C@H](C#N)C1

conformer: shape, ΔE (kJ/mol)
1: differs in other angles, 0.00
2: differs in other angles, 1.96

### C#C[C@H]1CC[C@@H](C#N)C1

1: differs in other angles, 0.00
2: differs in other angles, 1.41

### C#C[C@H]1CC[C@H](C)C1

1: differs in other angles, 0.00
2: differs in other angles, 2.20

### C#C[C@H]1CC[C@H](C2CC2)C1

1: C5-C6-C7-C8 86°, 0.00
2: C5-C6-C7-C8 86°, 0.13
3: C5-C6-C7-C8 85°, 0.48
4: C5-C6-C7-C8 -159°, 2.90
5: C5-C6-C7-C8 -36°, 3.33

### C#C[C@H]1CC[C@@H](C2CC2)C1

1: C5-C6-C7-C8 -84°, 0.00
2: C5-C6-C7-C8 -155°, 1.23
3: C5-C6-C7-C8 -86°, 1.74
4: C5-C6-C7-C8 -155°, 1.87

### C#C[C@H]1CC[C@H]([C@@H]2CO2)C1

1: C5-C6-C7-C8 29°, 0.00
2: C5-C6-C7-C8 143°, 1.23
3: C5-C6-C7-C8 148°, 1.31
4: C5-C6-C7-C8 -94°, 1.60
5: C5-C6-C7-C8 148°, 2.42